# Bond strengths (computed, gas phase, 298.15 K, some bonds left out, ±1.9 kJ/mol)

## CC(CCO)C(=O)O

{"bond": "O-H", "radicals_formed": "CC(CCO)C([O])=O + [H]", "bond_dissociation_enthalpy_kj_per_mol": 458.8}
{"bond": "C-O", "radicals_formed": "CC([C]=O)CCO + [OH]", "bond_dissociation_enthalpy_kj_per_mol": 458.5}
{"bond": "O-H", "radicals_formed": "CC(CC[O])C(=O)O + [H]", "bond_dissociation_enthalpy_kj_per_mol": 439.5}
{"bond": "C-H", "radicals_formed": "[CH2]C(CCO)C(=O)O + [H]", "bond_dissociation_enthalpy_kj_per_mol": 427.0}
{"bond": "C-H", "radicals_formed": "CC([CH]CO)C(=O)O + [H]", "bond_dissociation_enthalpy_kj_per_mol": 416.0}
{"bond": "C-O", "radicals_formed": "[CH2]CC(C)C(=O)O + [OH]", "bond_dissociation_enthalpy_kj_per_mol": 398.0}
{"bond": "C-H", "radicals_formed": "CC(C[CH]O)C(=O)O + [H]", "bond_dissociation_enthalpy_kj_per_mol": 390.8}
{"bond": "C-C", "radicals_formed": "C[CH]CCO + O=[C]O", "bond_dissociation_enthalpy_kj_per_mol": 384.7}
{"bond": "C-H", "radicals_formed": "C[C](CCO)C(=O)O + [H]", "bond_dissociation_enthalpy_kj_per_mol": 375.9}
{"bond": "C-C", "radicals_formed": "[CH2]C(C)C(=O)O + [CH2]O", "bond_dissociation_enthalpy_kj_per_mol": 367.6}
{"bond": "C-C", "radicals_formed": "C[CH]C(=O)O + [CH2]CO", "bond_dissociation_enthalpy_kj_per_mol": 346.8}
{"bond": "C-C", "radicals_formed": "[CH3] + O=C(O)[CH]CCO", "bond_dissociation_enthalpy_kj_per_mol": 346.0}

## NCc1nnoc1N

{"bond": "C-C", "radicals_formed": "[CH2]N + Nc1[c]nno1", "bond_dissociation_enthalpy_kj_per_mol": 454.8}
{"bond": "N-H", "radicals_formed": "[NH]Cc1nnoc1N + [H]", "bond_dissociation_enthalpy_kj_per_mol": 419.9}
{"bond": "N-H", "radicals_formed": "[NH]c1onnc1CN + [H]", "bond_dissociation_enthalpy_kj_per_mol": 378.7}
{"bond": "C-H", "radicals_formed": "N[CH]c1nnoc1N + [H]", "bond_dissociation_enthalpy_kj_per_mol": 367.6}
{"bond": "C-N", "radicals_formed": "[NH2] + [CH2]c1nnoc1N", "bond_dissociation_enthalpy_kj_per_mol": 322.3}